Geometry and vibrations (calculated, gas phase, Å, at the energy minimum)

CC[C@H]1C[C@H]1/C=C\SC, C8H14S

Vibrational wavenumbers, cm⁻¹: 14, 42, 99, 114, 157, 185, 204, 233, 269, 317, 384, 452, 549, 592, 712, 733, 759, 774, 805, 847, 875, 938, 943, 976, 990, 1004, 1014, 1058, 1070, 1115, 1143, 1144, 1204, 1230, 1254, 1299, 1327, 1348, 1359, 1413, 1416, 1436, 1478, 1492, 1494, 1499, 1506, 1514, 1651, 3033, 3034, 3048, 3070, 3109, 3116, 3133, 3138, 3144, 3150, 3153, 3159, 3176, 3227
Zero-point energy: 527.1 kJ/mol
Entropy at 298.15 K (vibrations below 60 cm^-1 counted as 60): 434.6 J/(mol K)
Rotational constants (GHz): 2.442, 0.696, 0.613

23
CC[C@H]1C[C@H]1/C=C\SC C8H14S
C -0.40 -0.15 1.05
C -1.38 -0.36 -1.35
C -0.69 -1.69 -1.55
H 2.88 3.34 2.02
H -1.13 1.48 -0.16
H -1.41 0.26 -2.24
H 1.72 2.65 3.16
C -2.53 -0.21 -0.41
H 3.10 1.68 2.59
C 0.70 0.44 1.55
H 0.83 -0.96 -2.91
H -3.34 0.44 -0.68
H 1.24 -0.02 2.37
C 2.36 2.43 2.32
H -0.74 -2.26 -0.63
C -1.20 0.41 -0.06
H 1.32 -0.95 -1.22
S 1.40 1.90 0.89
C 0.76 -1.51 -1.97
H -1.23 -2.26 -2.31
H 1.25 -2.48 -2.11
H -0.71 -1.09 1.49
H -2.81 -1.09 0.15

CC[C@H]1C[C@@H]1/C=C\[N+](=O)[O-], C7H11NO2

Vibrational wavenumbers, cm⁻¹: 27, 36, 109, 111, 170, 212, 254, 310, 346, 386, 453, 469, 624, 700, 763, 772, 815, 826, 869, 887, 933, 958, 981, 989, 1036, 1065, 1075, 1118, 1132, 1167, 1214, 1225, 1280, 1298, 1323, 1348, 1382, 1415, 1419, 1449, 1493, 1502, 1507, 1514, 1580, 1696, 3032, 3038, 3070, 3112, 3121, 3142, 3142, 3147, 3233, 3244, 3260
Zero-point energy: 459.2 kJ/mol
Entropy at 298.15 K (vibrations below 60 cm^-1 counted as 60): 421.1 J/(mol K)
Rotational constants (GHz): 2.413, 0.689, 0.597

21
CC[C@H]1C[C@@H]1/C=C\[N+](=O)[O-] C7H11NO2
H -0.36 -1.77 -1.59
C -1.48 -1.10 0.77
H -0.30 0.75 2.33
O -0.30 1.75 -4.04
H 0.63 -1.68 0.71
O -0.48 2.11 -1.91
N -0.37 1.37 -2.88
H 0.59 -0.60 3.01
C -0.30 -0.06 -2.69
H 1.65 1.34 0.88
H -0.89 0.87 -0.08
H -2.17 -0.62 1.44
C -0.73 -0.18 -0.18
H 2.55 -0.03 1.54
H 2.12 1.32 2.58
H -0.11 -0.57 -3.62
C -0.46 -0.69 -1.52
H -1.80 -2.06 0.39
C 1.78 0.70 1.76
C -0.03 -0.86 0.98
C 0.46 0.01 2.11

CC[C@H]1C[C@H]1/C=C/c1ccc(Cl)cc1, C13H15Cl

Vibrational wavenumbers, cm⁻¹: 12, 36, 62, 72, 114, 157, 182, 225, 245, 258, 296, 329, 354, 412, 415, 450, 481, 516, 564, 643, 687, 719, 748, 800, 824, 832, 834, 858, 864, 897, 938, 960, 978, 982, 989, 1025, 1032, 1057, 1060, 1115, 1120, 1124, 1140, 1183, 1199, 1203, 1229, 1250, 1283, 1298, 1312, 1327, 1343, 1345, 1407, 1416, 1433, 1444, 1498, 1501, 1506, 1515, 1532, 1613, 1644, 1700, 3035, 3037, 3072, 3111, 3117, 3136, 3141, 3145, 3156, 3167, 3180, 3191, 3211, 3212, 3230
Zero-point energy: 638.4 kJ/mol
Entropy at 298.15 K (vibrations below 60 cm^-1 counted as 60): 493.6 J/(mol K)
Rotational constants (GHz): 1.611, 0.204, 0.197

29
CC[C@H]1C[C@H]1/C=C/c1ccc(Cl)cc1 C13H15Cl
H 1.29 1.76 -0.76
H -2.74 1.04 2.64
Cl 5.92 1.88 0.63
C -1.69 -1.13 -0.94
H -3.28 -1.18 -2.51
H 0.82 -2.01 -0.52
C -2.77 -0.53 -1.81
H -1.55 -2.20 -1.03
C 1.99 -0.21 -0.24
C 3.11 -0.93 0.19
H -4.14 0.86 0.57
H 3.04 -2.00 0.32
C -0.46 -0.37 -0.68
H -0.56 0.71 -0.65
C -2.67 0.17 1.99
H -3.30 -0.62 2.41
C -3.02 -0.69 -0.35
C 4.42 1.07 0.30
C 4.32 -0.30 0.47
C 0.74 -0.93 -0.50
H -3.66 -1.52 -0.07
H 5.18 -0.86 0.80
H -2.60 0.48 -2.17
H 3.42 2.88 -0.27
C 3.32 1.82 -0.14
C 2.13 1.17 -0.40
H -2.51 1.32 0.17
H -1.64 -0.18 1.99
C -3.11 0.50 0.57

CC[C@H]1C[C@H]1/C=C\c1ccc(Cl)cc1, C13H15Cl

Vibrational wavenumbers, cm⁻¹: 22, 44, 61, 96, 119, 160, 192, 234, 261, 291, 292, 335, 385, 401, 419, 453, 499, 585, 605, 639, 697, 720, 747, 783, 801, 809, 842, 844, 867, 886, 938, 969, 985, 989, 997, 1011, 1034, 1058, 1068, 1116, 1120, 1122, 1146, 1150, 1198, 1206, 1218, 1236, 1270, 1300, 1311, 1334, 1338, 1360, 1413, 1426, 1431, 1464, 1494, 1500, 1507, 1514, 1532, 1609, 1642, 1685, 3034, 3037, 3074, 3109, 3116, 3134, 3140, 3144, 3164, 3173, 3181, 3196, 3211, 3213, 3229
Zero-point energy: 639.6 kJ/mol
Entropy at 298.15 K (vibrations below 60 cm^-1 counted as 60): 486.6 J/(mol K)
Rotational constants (GHz): 1.313, 0.255, 0.240

29
CC[C@H]1C[C@H]1/C=C\c1ccc(Cl)cc1 C13H15Cl
C -1.53 0.23 -0.73
C 1.53 -0.28 -0.44
C -3.19 0.71 -2.40
H -3.50 1.00 -0.30
H 2.49 -0.78 -0.35
H -0.45 -1.08 3.22
C -2.34 0.28 -3.40
C 0.71 -0.70 -1.41
H -0.09 -1.70 1.60
H -1.25 0.18 0.31
H 0.56 1.57 0.16
H 0.50 -2.56 3.03
Cl -4.78 1.27 -2.81
H 2.00 -0.63 3.58
H -2.66 0.30 -4.43
C 1.59 -0.74 2.57
C 1.29 0.84 0.49
H 2.35 -1.25 1.98
C -1.07 -0.18 -3.05
H 1.07 -1.48 -2.07
C -0.64 -0.20 -1.72
C 0.31 -1.57 2.61
H 3.39 0.88 1.19
H 2.50 2.46 1.43
C 2.44 1.39 1.30
C 1.35 0.63 2.00
H 0.64 1.24 2.56
C -2.81 0.68 -1.06
H -0.40 -0.52 -3.83

CC[C@H]1C[C@@H]1/C=C/c1ccc(Cl)cc1, C13H15Cl

Vibrational wavenumbers, cm⁻¹: 15, 36, 56, 75, 118, 152, 161, 221, 234, 250, 302, 333, 367, 410, 417, 439, 444, 521, 528, 643, 689, 718, 759, 806, 822, 835, 842, 862, 881, 911, 937, 960, 978, 980, 984, 1032, 1035, 1057, 1080, 1108, 1120, 1123, 1132, 1189, 1198, 1210, 1222, 1240, 1273, 1300, 1313, 1325, 1340, 1346, 1384, 1416, 1433, 1452, 1493, 1504, 1506, 1513, 1532, 1613, 1643, 1703, 3026, 3037, 3064, 3111, 3117, 3135, 3137, 3141, 3142, 3152, 3179, 3191, 3211, 3213, 3229
Zero-point energy: 637.7 kJ/mol
Entropy at 298.15 K (vibrations below 60 cm^-1 counted as 60): 495.7 J/(mol K)
Rotational constants (GHz): 2.015, 0.176, 0.172

29
CC[C@H]1C[C@@H]1/C=C/c1ccc(Cl)cc1 C13H15Cl
H -1.92 -2.55 -1.68
H -0.79 -1.64 0.17
C 1.98 0.44 2.31
H 2.82 0.60 1.65
H 1.11 -0.30 -4.87
C 0.45 -0.79 -4.16
C 0.58 -0.57 -2.80
H 1.24 0.58 -0.37
H 0.62 2.54 4.07
C -1.40 -2.28 -3.74
H -1.88 1.39 2.73
C -1.34 2.18 3.24
C 0.67 0.05 1.66
Cl -0.72 -1.92 -6.32
C 0.85 1.42 2.27
C -0.16 -0.99 -0.43
C -0.27 -1.20 -1.88
H 0.10 0.88 4.18
H 0.04 -0.63 2.22
H -1.87 2.42 4.16
H -2.17 -2.95 -4.11
C 0.09 1.75 3.53
H -1.36 3.07 2.60
C -1.25 -2.05 -2.37
H 2.21 -0.02 3.26
C -0.55 -1.64 -4.62
H 0.95 2.23 1.56
H 1.37 0.08 -2.46
C 0.61 -0.10 0.20

CC[C@H]1C[C@@H]1/C=C\c1ccc(Cl)cc1, C13H15Cl

Vibrational wavenumbers, cm⁻¹: 31, 34, 58, 92, 113, 144, 186, 220, 243, 288, 305, 330, 390, 392, 418, 447, 471, 559, 600, 640, 692, 722, 751, 773, 806, 817, 842, 856, 886, 902, 936, 967, 981, 985, 989, 1030, 1035, 1059, 1080, 1113, 1119, 1120, 1130, 1148, 1196, 1212, 1220, 1228, 1273, 1294, 1311, 1329, 1332, 1351, 1415, 1423, 1431, 1466, 1492, 1503, 1505, 1512, 1532, 1610, 1644, 1693, 3026, 3037, 3063, 3111, 3117, 3133, 3138, 3144, 3162, 3177, 3182, 3196, 3211, 3212, 3230
Zero-point energy: 638.9 kJ/mol
Entropy at 298.15 K (vibrations below 60 cm^-1 counted as 60): 490.6 J/(mol K)
Rotational constants (GHz): 1.098, 0.269, 0.231

29
CC[C@H]1C[C@@H]1/C=C\c1ccc(Cl)cc1 C13H15Cl
H -0.51 -2.07 -1.56
C -2.11 -0.75 -2.23
H -2.70 -0.86 -1.32
C -1.20 -1.97 -2.40
C 1.50 1.50 0.14
C 1.50 0.57 1.28
C 1.06 -1.61 2.26
H -1.78 -2.89 -2.46
C -1.92 1.72 -1.47
H -2.81 -0.70 -3.06
H -0.61 -1.88 -3.31
H 2.37 2.15 0.07
Cl 1.57 -2.21 4.85
C 1.55 -1.15 3.48
H -1.03 0.37 0.03
C -0.77 0.98 -0.82
H 0.70 2.39 -1.56
C 2.01 0.99 2.52
H -0.70 0.74 -3.00
H 0.72 -2.62 2.17
H -1.71 2.71 -1.87
H 2.38 2.00 2.62
H 0.70 -1.11 0.22
C -1.33 0.53 -2.15
H 2.41 0.48 4.57
C 1.05 -0.74 1.17
H -2.90 1.61 -1.02
C 0.54 1.66 -0.77
C 2.03 0.15 3.62